Calculated heats of reaction (gas phase, 298.15 K, ±3 kJ/mol)

| reaction | type | heat of reaction (kJ/mol) |
| --- | --- | --- |
| CCCC(=O)CCc1ccccc1 + C#N -> CCCC(O)(C#N)CCc1ccccc1 | addition of hydrogen cyanide to the carbonyl group | -43.0 |
| CCCC(=O)CCc1ccccc1 + O[N+](=O)[O-] -> CCCC(=O)CCc1cccc([N+](=O)[O-])c1 + O | nitration of the aromatic ring with nitric acid | -130.7 |
| CCCC(=O)CCc1ccccc1 + ClCl -> CCCC(=O)CCc1cccc(Cl)c1 + Cl | chlorination of the aromatic ring | -124.6 |
| CCCC(=O)CCc1ccccc1 + CN -> CCCC(CCc1ccccc1)=NC + O | imine formation with methylamine | 5.4 |
| CCCC(=O)CCc1ccccc1 + ClCl -> CCCC(=O)CCc1ccccc1Cl + Cl | chlorination of the aromatic ring | -126.9 |
| CCCC(=O)CCc1ccccc1 + O -> CCCC(O)(O)CCc1ccccc1 | hydration of the carbonyl group | -14.5 |
| CCCC(=O)CCc1ccccc1 + [H][H] -> CCCC(O)CCc1ccccc1 | hydrogenation of the C=O bond | -53.0 |
| CCCC(=O)CCc1ccccc1 + ClCl -> CCCC(=O)CC(Cl)c1ccccc1 + Cl | chlorination of a saturated carbon | -122.4 |